**Calculated conformers (gas phase, atoms numbered as in the SMILES, hydrogens last, machine-learned potential, ±0.4 kJ/mol)**

**CO[C@H]1CC[C@@H](Sc2nc(NO)c(O)o2)C1**

conformer	shape	energy above the lowest (kJ/mol)
1	C1-O2-C3-C4 172°; C5-C6-S7-C8 -168°; C6-S7-C8-N9 -1°; N9-C10-N11-O12 -171°; C10-N11-O12-H27 -128°; hydrogen bond O14-H···O12 2.11 Å	0.0
2	C1-O2-C3-C4 68°; C5-C6-S7-C8 -73°; C6-S7-C8-N9 -6°; N9-C10-N11-O12 -174°; C10-N11-O12-H27 -126°; hydrogen bond O14-H···O12 2.10 Å	1.2
3	C1-O2-C3-C4 71°; C5-C6-S7-C8 -77°; C6-S7-C8-N9 -6°; N9-C10-N11-O12 -168°; C10-N11-O12-H27 -130°; hydrogen bond O14-H···O12 2.12 Å	1.3
4	C1-O2-C3-C4 68°; C5-C6-S7-C8 62°; C6-S7-C8-N9 -7°; N9-C10-N11-O12 -175°; C10-N11-O12-H27 -125°; hydrogen bond O14-H···O12 2.10 Å	6.2
5	C1-O2-C3-C4 174°; C5-C6-S7-C8 -66°; C6-S7-C8-N9 148°; N9-C10-N11-O12 -164°; C10-N11-O12-H27 -131°; hydrogen bond O14-H···O12 2.12 Å	6.8

**CO[C@H]1CC[C@@H]([N+](=O)[O-])CC[C@H]1N**

conformer	shape	energy above the lowest (kJ/mol)
1	C1-O2-C3-C4 77°; C5-C6-N7-O8 32°; C11-C12-N13-H28 -65°	0.0
2	C1-O2-C3-C4 67°; C5-C6-N7-O8 -84°; C11-C12-N13-H28 -175°	1.2
3	C1-O2-C3-C4 80°; C5-C6-N7-O8 78°; C11-C12-N13-H28 -63°	2.2
4	C1-O2-C3-C4 80°; C5-C6-N7-O8 -123°; C11-C12-N13-H28 -174°	4.3
5	C1-O2-C3-C4 164°; C5-C6-N7-O8 -112°; C11-C12-N13-H28 -177°	5.8

**CO[C@H]1CC[C@H]([Si](C)(C)C)[C@H]1CCC1CCCCC1**

conformer	shape	energy above the lowest (kJ/mol)
1	C1-O2-C3-C4 79°; C5-C6-Si7-C8 -171°; C6-C11-C12-C13 -177°; C11-C12-C13-C14 70°; C12-C13-C14-C15 -166°; C13 on C14 equatorial	0.0
2	C1-O2-C3-C4 80°; C5-C6-Si7-C8 -68°; C6-C11-C12-C13 177°; C11-C12-C13-C14 171°; C12-C13-C14-C15 -174°; C13 on C14 equatorial	1.6
3	C1-O2-C3-C4 77°; C5-C6-Si7-C8 -52°; C6-C11-C12-C13 -169°; C11-C12-C13-C14 -78°; C12-C13-C14-C15 -63°; C13 on C14 equatorial	1.8
4	C1-O2-C3-C4 71°; C5-C6-Si7-C8 -67°; C6-C11-C12-C13 -74°; C11-C12-C13-C14 -68°; C12-C13-C14-C15 -61°; C13 on C14 equatorial	5.6
5	C1-O2-C3-C4 79°; C5-C6-Si7-C8 67°; C6-C11-C12-C13 -67°; C11-C12-C13-C14 -175°; C12-C13-C14-C15 -63°; C13 on C14 equatorial	7.4

**CO[C@H]1CC[C@H]([Si](C)(C)C)[C@@H]1CCC1CCCCC1**

conformer	shape	energy above the lowest (kJ/mol)
1	C1-O2-C3-C4 169°; C5-C6-Si7-C8 -49°; C6-C11-C12-C13 -172°; C11-C12-C13-C14 -52°; C12-C13-C14-C15 179°; C13 on C14 equatorial	0.0
2	C1-O2-C3-C4 68°; C5-C6-Si7-C8 -55°; C6-C11-C12-C13 178°; C11-C12-C13-C14 179°; C12-C13-C14-C15 68°; C13 on C14 equatorial	4.3
3	C1-O2-C3-C4 77°; C5-C6-Si7-C8 165°; C6-C11-C12-C13 176°; C11-C12-C13-C14 -58°; C12-C13-C14-C15 -55°; C13 on C14 equatorial	5.5
4	C1-O2-C3-C4 74°; C5-C6-Si7-C8 -63°; C6-C11-C12-C13 -180°; C11-C12-C13-C14 93°; C12-C13-C14-C15 -160°; C13 on C14 equatorial	11.8
5	C1-O2-C3-C4 75°; C5-C6-Si7-C8 -71°; C6-C11-C12-C13 67°; C11-C12-C13-C14 63°; C12-C13-C14-C15 -96°; C13 on C14 equatorial	12.1

**CO[C@H]1CC[C@@H]([Si](C)(C)C)[C@@H]1CCC1CCCCC1**

conformer	shape	energy above the lowest (kJ/mol)
1	C1-O2-C3-C4 168°; C5-C6-Si7-C8 -58°; C6-C11-C12-C13 167°; C11-C12-C13-C14 178°; C12-C13-C14-C15 -170°; C13 on C14 equatorial	0.0
2	C1-O2-C3-C4 169°; C5-C6-Si7-C8 -44°; C6-C11-C12-C13 71°; C11-C12-C13-C14 64°; C12-C13-C14-C15 -179°; C13 on C14 equatorial	0.5
3	C1-O2-C3-C4 72°; C5-C6-Si7-C8 -60°; C6-C11-C12-C13 79°; C11-C12-C13-C14 62°; C12-C13-C14-C15 180°; C13 on C14 equatorial	5.9
4	C1-O2-C3-C4 72°; C5-C6-Si7-C8 173°; C6-C11-C12-C13 -66°; C11-C12-C13-C14 167°; C12-C13-C14-C15 -173°; C13 on C14 equatorial	6.8
5	C1-O2-C3-C4 70°; C5-C6-Si7-C8 -166°; C6-C11-C12-C13 -52°; C11-C12-C13-C14 -176°; C12-C13-C14-C15 -64°; C13 on C14 equatorial	9.4

**CO[C@H]1CC[C@]1(/C=N/O)NO**

conformer	shape	energy above the lowest (kJ/mol)
1	C1-O2-C3-C4 -177°; C5-C6-C7-N8 -119°; C7-N8-O9-H21 178°; C5-C6-N10-O11 -35°; C6-N10-O11-H23 -127°	0.0
2	C1-O2-C3-C4 73°; C5-C6-C7-N8 -20°; C7-N8-O9-H21 -179°; C5-C6-N10-O11 -45°; C6-N10-O11-H23 -126°	0.5
3	C1-O2-C3-C4 176°; C5-C6-C7-N8 -132°; C7-N8-O9-H21 -178°; C5-C6-N10-O11 -164°; C6-N10-O11-H23 -94°	1.3
4	C1-O2-C3-C4 179°; C5-C6-C7-N8 -74°; C7-N8-O9-H21 -179°; C5-C6-N10-O11 -40°; C6-N10-O11-H23 -127°	2.8